Proton affinities (computed, gas phase, 298.15 K, machine-learned potential, ±1.8 kJ/mol)

NC(=O)C1C=CCOO1

ion formed           atom  proton affinity (kJ/mol)
NC(=[OH+])C1C=CCOO1  O     877.6

NCC1C=CCOO1

ion formed        atom  proton affinity (kJ/mol)
[NH3+]CC1C=CCOO1  N     935.1

OC1C=CCOO1

ion formed      atom  proton affinity (kJ/mol)
OC1C=CCO[OH+]1  O     764.5
OC1C=CC[OH+]O1  O     762.8

SC1C=CCOO1

ion formed       atom  proton affinity (kJ/mol)
[SH2+]C1C=CCOO1  S     800.9
SC1C=CC[OH+]O1   O     770.9
SC1C=CCO[OH+]1   O     763.6

[SiH3]C1C=CCOO1

ion formed           atom  proton affinity (kJ/mol)
[SiH3]C1C=CCO[OH+]1  O     767.7